Computed bonds broken and formed (gas phase, 298.15 K, bond dissociation enthalpies in kJ/mol, ±1.9 kJ/mol)

CP(C)BCBr + CCl (chloromethane) -> CBP(C)C + ClCBr: ΔH 17.0 kJ/mol
  broken: B-C in CP(C)BCBr 415.9, C-Cl in CCl (chloromethane) 349.7
  formed: B-C in CBP(C)C 415.8, C-Cl in ClCBr 332.8